# Geometry and vibrations, computed (gas phase, Å, at the energy minimum)

## CS[C@H]1CCCC[C@@H]1C#N, C8H13NS

Vibrational wavenumbers, cm⁻¹: 66, 89, 132, 142, 172, 215, 251, 267, 320, 352, 394, 436, 490, 542, 554, 732, 764, 809, 856, 872, 905, 956, 962, 984, 997, 1055, 1065, 1072, 1115, 1125, 1144, 1226, 1235, 1266, 1294, 1313, 1332, 1354, 1364, 1374, 1381, 1392, 1394, 1477, 1490, 1492, 1496, 1498, 1508, 2289, 3019, 3024, 3030, 3034, 3039, 3050, 3052, 3084, 3088, 3096, 3098, 3140, 3163
Zero-point energy: 5.389 eV
Entropy at 298.15 K (vibrations below 60 cm^-1 counted as 60): 422.8 J/(mol K)
Rotational constants (GHz): 1.575, 0.946, 0.640

23
CS[C@H]1CCCC[C@@H]1C#N
H 2.174 0.004 -0.305
H -1.116 2.141 2.539
N 0.733 3.113 -0.919
C 0.460 1.988 -0.911
C -0.774 -1.367 0.418
H 2.118 -2.286 -1.254
H 1.930 0.077 -2.043
C 1.471 -0.240 -1.106
H -0.972 3.097 1.037
H -1.498 -1.595 -0.371
C 0.506 -2.161 0.181
H 0.542 -1.977 -1.961
S -2.109 0.983 0.674
C -0.521 0.140 0.426
H -0.519 0.344 -1.703
H -2.532 2.962 1.866
C 1.188 -1.736 -1.112
H -1.238 -1.649 1.362
H 0.278 -3.227 0.159
H 1.191 -2.000 1.019
C -1.611 2.439 1.617
H 0.125 0.397 1.270
C 0.174 0.552 -0.883

## CC(=O)Oc1cscc1C(N)=O, C7H7NO3S

Vibrational wavenumbers, cm⁻¹: 21, 47, 74, 94, 136, 162, 220, 226, 302, 305, 326, 390, 475, 521, 567, 582, 594, 621, 662, 682, 733, 792, 797, 853, 892, 913, 924, 1024, 1070, 1080, 1115, 1172, 1194, 1248, 1372, 1409, 1430, 1473, 1481, 1490, 1583, 1623, 1746, 1829, 3064, 3140, 3184, 3264, 3309, 3607, 3752
Zero-point energy: 3.693 eV
Entropy at 298.15 K (vibrations below 60 cm^-1 counted as 60): 457.9 J/(mol K)
Rotational constants (GHz): 1.058, 0.697, 0.421

19
CC(=O)Oc1cscc1C(N)=O
O 0.311 -0.426 -0.553
H -0.130 -2.532 -1.918
H 1.560 2.058 -1.370
C -0.547 1.113 1.100
C 1.025 -0.754 -1.668
C 0.261 0.865 -0.057
O 1.648 0.027 -2.326
C -0.475 2.428 1.468
S 0.535 3.333 0.448
H -0.989 2.869 2.305
C 0.907 1.975 -0.525
H -0.921 -1.427 0.705
C 0.914 -2.228 -1.915
N -1.443 -1.109 1.499
H 1.379 -2.468 -2.864
O -2.031 0.591 2.860
H -2.020 -1.737 2.026
H 1.419 -2.764 -1.113
C -1.403 0.185 1.898

## O=C(Cc1ccncc1)O/N=C\Br, C8H7BrN2O2

Vibrational wavenumbers, cm⁻¹: 12, 19, 40, 64, 97, 140, 216, 242, 298, 383, 412, 479, 492, 530, 540, 646, 678, 717, 728, 771, 820, 844, 878, 884, 926, 977, 978, 986, 1004, 1009, 1093, 1099, 1122, 1227, 1238, 1246, 1273, 1292, 1326, 1372, 1447, 1482, 1532, 1614, 1639, 1646, 1857, 3083, 3150, 3174, 3176, 3195, 3197, 3236
Zero-point energy: 3.876 eV
Entropy at 298.15 K (vibrations below 60 cm^-1 counted as 60): 468.8 J/(mol K)
Rotational constants (GHz): 0.933, 0.323, 0.258

20
O=C(Cc1ccncc1)O/N=C\Br
H 1.329 -2.076 0.817
C -0.368 -0.223 -1.450
C -0.098 0.566 -2.561
H 3.123 0.890 -2.425
Br -3.803 0.849 1.273
H -2.884 1.960 3.361
H 2.826 -0.515 -0.406
N -1.384 0.783 2.733
C 0.218 -0.570 1.778
C 0.456 -1.470 0.589
C 0.689 -0.639 -0.647
C 1.969 -0.228 -1.000
C 2.134 0.562 -2.131
C -2.555 1.252 2.617
H -0.410 -2.115 0.451
O -1.086 -0.124 1.716
H -1.386 -0.501 -1.214
N 1.129 0.961 -2.913
H -0.905 0.898 -3.201
O 1.008 -0.262 2.612